# Bond dissociation enthalpy by substituent, computed (gas phase, 298.15 K, ±2 kJ/mol)

substituent: molecule, product, bond dissociation enthalpy (kJ/mol)
tert-butyl: CC(C)(C)CCCOc1ccccc1, [CH2]CC(C)(C)C + [CH2]Oc1ccccc1, 366.4
H: CCCOc1ccccc1, [CH2]C + [CH2]Oc1ccccc1, 367.2
2-hydroxyethyl: OCCCCCOc1ccccc1, [CH2]CCCO + [CH2]Oc1ccccc1, 369.3
formyl: O=CCCCOc1ccccc1, [CH2]CC=O + [CH2]Oc1ccccc1, 371.2
chloromethyl: ClCCCCOc1ccccc1, [CH2]CCCl + [CH2]Oc1ccccc1, 371.8
propynyl: CC#CCCCOc1ccccc1, [CH2]CC#CC + [CH2]Oc1ccccc1, 374.9